# Bond lengths and angles (computed, gas phase, atoms numbered as in the SMILES, hydrogens last)

## C[C@H]1CS[C@H](F)C[C@@H]1CS[C@@]12C[C@@H](C(=O)O)S[C@@H]1CCCN2

bond	length (Å)
C1-C2	1.524
C2-C3	1.526
C3-S4	1.811
S4-C5	1.785
C5-F6	1.410
C5-C7	1.516
C7-C8	1.530
C8-C9	1.533
C9-S10	1.812
S10-C11	1.884
C11-C12	1.522
C12-C13	1.522
C13-C14	1.505
C14=O15	1.203
C14-O16	1.348
C13-S17	1.834
S17-C18	1.828
C18-C19	1.526
C19-C20	1.523
C20-C21	1.519
C21-N22	1.455
C8-C2	1.538
C18-C11	1.537
N22-C11	1.427
C1-H23	1.089
C1-H24	1.090
C1-H25	1.090
C2-H26	1.095
C3-H27	1.090
C3-H28	1.089
C5-H29	1.089
C7-H30	1.091
C7-H31	1.092
C8-H32	1.094
C9-H33	1.091
C9-H34	1.088
C12-H35	1.089
C12-H36	1.089
C13-H37	1.088
O16-H38	0.966
C18-H39	1.091
C19-H40	1.093
C19-H41	1.091
C20-H42	1.090
C20-H43	1.090
C21-H44	1.099
C21-H45	1.089
N22-H46	1.010

angle	value (degrees)
C1-C2-C3	111.9
C1-C2-C8	112.2
C3-C2-C8	111.7
C2-C3-S4	113.6
C3-S4-C5	98.9
S4-C5-F6	110.1
S4-C5-C7	114.9
F6-C5-C7	109.3
C5-C7-C8	116.4
C7-C8-C9	113.3
C7-C8-C2	112.8
C9-C8-C2	110.8
C8-C9-S10	113.6
C9-S10-C11	105.5

## C[C@H]1CS[C@@H]1S(N)(=O)=O

bond	length (Å)
C1-C2	1.516
C2-C3	1.542
C3-S4	1.836
S4-C5	1.814
C5-S6	1.778
S6-N7	1.641
S6=O8	1.430
S6=O9	1.429
C5-C2	1.546
C1-H10	1.089
C1-H11	1.091
C1-H12	1.089
C2-H13	1.089
C3-H14	1.085
C3-H15	1.087
C5-H16	1.088
N7-H17	1.009
N7-H18	1.009

angle	value (degrees)
C1-C2-C3	112.9
C1-C2-C5	111.4
C3-C2-C5	95.4
C2-C3-S4	91.6
C3-S4-C5	77.4
S4-C5-S6	112.8
S4-C5-C2	92.3
S6-C5-C2	112.0
C5-S6-N7	102.1
C5-S6-O8	107.4
C5-S6-O9	108.0
N7-S6-O8	107.0
N7-S6-O9	109.6
O8-S6-O9	121.0

## C[C@H]1CS[C@H]2[C@H]1CCC[C@@H]2C=O

bond	length (Å)
C1-C2	1.524
C2-C3	1.532
C3-S4	1.833
S4-C5	1.823
C5-C6	1.525
C6-C7	1.521
C7-C8	1.529
C8-C9	1.527
C9-C10	1.527
C10-C11	1.508
C11=O12	1.208
C6-C2	1.528
C10-C5	1.529
C1-H13	1.089
C1-H14	1.089
C1-H15	1.090
C2-H16	1.093
C3-H17	1.088
C3-H18	1.088
C5-H19	1.093
C6-H20	1.098
C7-H21	1.092
C7-H22	1.093
C8-H23	1.090
C8-H24	1.094
C9-H25	1.090
C9-H26	1.093
C10-H27	1.097
C11-H28	1.105

angle	value (degrees)
C1-C2-C3	111.6
C1-C2-C6	113.9
C3-C2-C6	104.1
C2-C3-S4	107.0
C3-S4-C5	93.6
S4-C5-C6	105.1
S4-C5-C10	115.8
C6-C5-C10	110.2
C5-C6-C7	110.0
C5-C6-C2	106.5
C7-C6-C2	118.7
C6-C7-C8	109.2
C7-C8-C9	112.0
C8-C9-C10	112.2

## C[C@H]1CS[C@H]2[C@@H]1CCC[C@H]2C=O

bond	length (Å)
C1-C2	1.524
C2-C3	1.534
C3-S4	1.826
S4-C5	1.831
C5-C6	1.532
C6-C7	1.529
C7-C8	1.523
C8-C9	1.523
C9-C10	1.518
C10-C11	1.509
C11=O12	1.206
C6-C2	1.532
C10-C5	1.533
C1-H13	1.090
C1-H14	1.089
C1-H15	1.090
C2-H16	1.093
C3-H17	1.088
C3-H18	1.088
C5-H19	1.092
C6-H20	1.096
C7-H21	1.093
C7-H22	1.092
C8-H23	1.095
C8-H24	1.090
C9-H25	1.089
C9-H26	1.092
C10-H27	1.101
C11-H28	1.107

angle	value (degrees)
C1-C2-C3	111.0
C1-C2-C6	112.6
C3-C2-C6	106.0
C2-C3-S4	106.8
C3-S4-C5	94.1
S4-C5-C6	105.2
S4-C5-C10	113.0
C6-C5-C10	113.8
C5-C6-C7	112.3
C5-C6-C2	105.7
C7-C6-C2	111.5
C6-C7-C8	112.6
C7-C8-C9	110.3
C8-C9-C10	110.0

## C[C@H]1CS[C@H]2[C@@H]1CCC[C@@H]2C=O

bond	length (Å)
C1-C2	1.524
C2-C3	1.534
C3-S4	1.825
S4-C5	1.829
C5-C6	1.532
C6-C7	1.528
C7-C8	1.523
C8-C9	1.524
C9-C10	1.532
C10-C11	1.510
C11=O12	1.207
C6-C2	1.532
C10-C5	1.525
C1-H13	1.090
C1-H14	1.090
C1-H15	1.090
C2-H16	1.094
C3-H17	1.088
C3-H18	1.088
C5-H19	1.089
C6-H20	1.093
C7-H21	1.093
C7-H22	1.092
C8-H23	1.090
C8-H24	1.095
C9-H25	1.091
C9-H26	1.092
C10-H27	1.097
C11-H28	1.107

angle	value (degrees)
C1-C2-C3	111.0
C1-C2-C6	112.4
C3-C2-C6	106.1
C2-C3-S4	106.7
C3-S4-C5	94.2
S4-C5-C6	105.4
S4-C5-C10	111.5
C6-C5-C10	115.1
C5-C6-C7	112.5
C5-C6-C2	105.6
C7-C6-C2	111.4
C6-C7-C8	112.3
C7-C8-C9	110.0
C8-C9-C10	110.8

## C[C@H]1CS[C@@H]2[C@H]1CCC[C@H]2C=O

bond	length (Å)
C1-C2	1.521
C2-C3	1.531
C3-S4	1.822
S4-C5	1.832
C5-C6	1.531
C6-C7	1.529
C7-C8	1.524
C8-C9	1.523
C9-C10	1.533
C10-C11	1.510
C11=O12	1.207
C6-C2	1.533
C10-C5	1.524
C1-H13	1.090
C1-H14	1.090
C1-H15	1.090
C2-H16	1.094
C3-H17	1.088
C3-H18	1.090
C5-H19	1.090
C6-H20	1.094
C7-H21	1.094
C7-H22	1.091
C8-H23	1.090
C8-H24	1.095
C9-H25	1.091
C9-H26	1.092
C10-H27	1.097
C11-H28	1.107

angle	value (degrees)
C1-C2-C3	112.2
C1-C2-C6	115.0
C3-C2-C6	106.5
C2-C3-S4	106.6
C3-S4-C5	93.8
S4-C5-C6	105.4
S4-C5-C10	111.1
C6-C5-C10	115.4
C5-C6-C7	112.5
C5-C6-C2	104.2
C7-C6-C2	113.2
C6-C7-C8	111.7
C7-C8-C9	110.4
C8-C9-C10	110.7